**Calculated conformers (gas phase, atoms numbered as in the SMILES, hydrogens last, machine-learned potential, ±0.1 kcal/mol)**

CN(c1nncn1[C@H](O)c1cocn1)C1CCOCC1:

| conformer | shape | relative energy (kcal/mol) |
| --- | --- | --- |
| 1 | C1-N2-C3-N4 -81°; C6-N7-C8-O9 -135°; N7-C8-O9-H26 -50°; N7-C8-C10-C11 133°; C1-N2-C15-C16 -57°; N2 on C15 equatorial | 0.00 |
| 2 | C1-N2-C3-N4 -28°; C6-N7-C8-O9 123°; N7-C8-O9-H26 51°; N7-C8-C10-C11 112°; C1-N2-C15-C16 -72°; N2 on C15 equatorial | 0.56 |
| 3 | C1-N2-C3-N4 -95°; C6-N7-C8-O9 27°; N7-C8-O9-H26 -97°; N7-C8-C10-C11 -90°; C1-N2-C15-C16 -176°; N2 on C15 equatorial; hydrogen bond O9-H···N14 2.16 Å | 1.75 |
| 4 | C1-N2-C3-N4 -27°; C6-N7-C8-O9 -117°; N7-C8-O9-H26 -129°; N7-C8-C10-C11 -46°; C1-N2-C15-C16 -75°; N2 on C15 equatorial; hydrogen bond O9-H···N14 2.04 Å | 2.06 |
| 5 | C1-N2-C3-N4 -94°; C6-N7-C8-O9 68°; N7-C8-O9-H26 64°; N7-C8-C10-C11 124°; C1-N2-C15-C16 49°; N2 on C15 equatorial | 3.46 |

CN(c1nncn1CCO)[C@H]1CCCCc2nc[nH]c21:

| conformer | shape | relative energy (kcal/mol) |
| --- | --- | --- |
| 1 | C1-N2-C3-N4 72°; C6-N7-C8-C9 72°; N7-C8-C9-O10 -67°; C8-C9-O10-H29 152°; C1-N2-C11-C12 57° | 0.00 |
| 2 | C1-N2-C3-N4 26°; C6-N7-C8-C9 -105°; N7-C8-C9-O10 -72°; C8-C9-O10-H29 39°; C1-N2-C11-C12 -51°; hydrogen bond N19-H···O10 2.00 Å | 1.36 |
| 3 | C1-N2-C3-N4 -100°; C6-N7-C8-C9 -86°; N7-C8-C9-O10 63°; C8-C9-O10-H29 -78°; C1-N2-C11-C12 -74°; hydrogen bond N19-H···N4 1.98 Å | 2.41 |
| 4 | C1-N2-C3-N4 -42°; C6-N7-C8-C9 -72°; N7-C8-C9-O10 67°; C8-C9-O10-H29 -170°; C1-N2-C11-C12 -69°; hydrogen bond N19-H···N4 1.99 Å | 2.46 |
| 5 | C1-N2-C3-N4 -37°; C6-N7-C8-C9 -68°; N7-C8-C9-O10 -67°; C8-C9-O10-H29 169°; C1-N2-C11-C12 -68°; hydrogen bond N19-H···N4 2.01 Å | 2.88 |

CN(c1nnco1)C(F)F:

| conformer | shape | relative energy (kcal/mol) |
| --- | --- | --- |
| 1 | C1-N2-C3-N4 -7°; C1-N2-C8-F9 -55° | 0.00 |
| 2 | C1-N2-C3-N4 -162°; C1-N2-C8-F9 55° | 0.01 |
| 3 | C1-N2-C3-N4 -9°; C1-N2-C8-F9 -89° | 2.28 |
| 4 | C1-N2-C3-N4 -150°; C1-N2-C8-F9 -160° | 5.28 |